Computed positions (Å), a relaxed molecule. Atoms in the order of the SMILES, hydrogens last

# O=C/C=N\CCCl

Bonds of each atom but hydrogen, with their lengths:
O1: C2 1.22
C2: O1 1.22, C3 1.49, H8 1.10
C3: C2 1.49, N4 1.27, H9 1.09
N4: C3 1.27, C5 1.45
C5: N4 1.45, C6 1.51, H10 1.08, H11 1.10
C6: C5 1.51, Cl7 1.79, H12 1.08, H13 1.09
Cl7: C6 1.79

Angles: O1–C2–C3 120°, C2–C3–N4 129°, C3–N4–C5 120°, N4–C5–C6 109°, C5–C6–Cl7 111°

C3=N4 Z: C2 and C5 on the same side

13
O=C/C=N\CCCl
O -0.66 2.58 -1.82
C -0.59 1.52 -1.23
C 0.70 0.78 -1.18
N 0.97 -0.34 -0.64
C -0.06 -1.08 0.07
C 0.15 -0.93 1.56
Cl -0.27 0.72 2.10
H -1.47 1.10 -0.73
H 1.51 1.31 -1.69
H -1.08 -0.82 -0.19
H 0.09 -2.14 -0.17
H -0.49 -1.61 2.11
H 1.19 -1.10 1.83